## Vibrations (computed, isolated molecules, harmonic)

### CC(=O)C(=O)[C@@]1(C(=O)Oc2c(CO)coc2B(O)O)CC[C@@H]1O, C13H15BO9

Frequencies (harmonic, cm-1): 23, 36, 41, 52, 56, 65, 96, 104, 114, 124, 134, 150, 161, 168, 174, 195, 220, 246, 283, 285, 297, 325, 342, 348, 356, 383, 392, 408, 439, 465, 512, 524, 528, 562, 574, 596, 600, 610, 644, 660, 696, 713, 727, 767, 777, 795, 818, 839, 882, 919, 951, 956, 967, 981, 994, 998, 1025, 1031, 1045, 1063, 1102, 1131, 1150, 1182, 1188, 1202, 1211, 1225, 1235, 1244, 1255, 1272, 1303, 1312, 1341, 1352, 1381, 1396, 1401, 1413, 1436, 1442, 1467, 1472, 1472, 1488, 1508, 1513, 1588, 1673, 1758, 1769, 1788, 3036, 3054, 3068, 3082, 3087, 3090, 3129, 3146, 3159, 3175, 3273, 3762, 3788, 3877, 3884
Zero-point energy: 750.8 kJ/mol
Entropy at 298.15 K (vibrations below 60 cm^-1 counted as 60): 664.7 J/(mol K)
Rotational constants (GHz): 0.421, 0.201, 0.167

### CC(=O)C(=O)[C@@]1(C(=O)Oc2c(CO)coc2B(O)O)CC[C@H]1O, C13H15BO9

Frequencies (harmonic, cm-1): 20, 27, 40, 52, 59, 67, 74, 82, 87, 110, 117, 132, 139, 159, 173, 180, 224, 240, 276, 291, 294, 304, 327, 339, 349, 372, 405, 421, 425, 459, 483, 523, 531, 577, 589, 592, 606, 627, 650, 671, 711, 714, 730, 750, 773, 818, 829, 838, 879, 913, 948, 960, 972, 977, 1019, 1022, 1028, 1040, 1050, 1059, 1065, 1115, 1129, 1150, 1193, 1204, 1208, 1223, 1234, 1246, 1274, 1283, 1290, 1307, 1308, 1342, 1391, 1402, 1407, 1423, 1424, 1442, 1463, 1463, 1469, 1478, 1501, 1510, 1575, 1660, 1765, 1770, 1825, 3054, 3056, 3076, 3081, 3103, 3127, 3133, 3144, 3150, 3176, 3272, 3813, 3818, 3846, 3861
Zero-point energy: 749.8 kJ/mol
Entropy at 298.15 K (vibrations below 60 cm^-1 counted as 60): 677.6 J/(mol K)
Rotational constants (GHz): 0.372, 0.205, 0.171